# Calculated heats of reaction (isolated molecules, 298.15 K, ±3 to 5 kJ/mol)

reaction: heat of reaction (kJ/mol)
C=CCCN=CC1CCC1 + ClCl -> C=CCCN=CC1CC(Cl)C1 + Cl: -133
C=CCCN=CC1CCC1 + [H][H] -> C=CCCN=CCCCC: -141
CS(=O)(=O)C1CCN(CO)C(=O)C1 -> CS(=O)(=O)C1CCN(C=O)C(=O)C1 + [H][H]: 45
CS(=O)(=O)C1CCN(CO)C(=O)C1 + ClCl -> CS(=O)(=O)C1CC(=O)N(CO)C(Cl)C1 + Cl: -122
Cc1nn(CCCc2ccc3c(c2)NCC3)nc1C(C)(C)C + ClCl -> Cc1nn(CCCc2cc3c(cc2Cl)CCN3)nc1C(C)(C)C + Cl: -127
Cc1nn(CCCc2ccc3c(c2)NCC3)nc1C(C)(C)C + O[N+](=O)[O-] -> Cc1nn(CCCc2ccc3c(c2[N+](=O)[O-])NCC3)nc1C(C)(C)C + O: -130
C#CCC(O)C(O)C(N)=O + C -> C#CCC(C)O + NC(=O)CO: 38
C#CCC(O)C(O)C(N)=O + C -> C#CCC + NC(=O)C(O)CO: 37
Nc1ccncc1Cl + ClCl -> Nc1cc(Cl)ncc1Cl + Cl: -128
Nc1ccncc1Cl + O[N+](=O)[O-] -> Nc1c(Cl)cncc1[N+](=O)[O-] + O: -125
Cc1ccnnc1Cc1ncncn1 + C -> Cc1ccnnc1C + Cc1ncncn1: 4
Cc1ccnnc1Cc1ncncn1 + ClCl -> Cc1cc(Cl)nnc1Cc1ncncn1 + Cl: -123
O=[N+]([O-])c1ccc2cc(C(F)(F)F)oc2c1 + ClCl -> O=[N+]([O-])c1ccc2c(Cl)c(C(F)(F)F)oc2c1 + Cl: -96
O=[N+]([O-])c1ccc2cc(C(F)(F)F)oc2c1 + C -> Cc1cc2ccc([N+](=O)[O-])cc2o1 + FC(F)F: -11